## Calculated enthalpies of isomers of C11H22N2O (gas phase, 298.15 K, machine-learned potential, ±3 kJ/mol)

| isomer | relative enthalpy (kJ/mol) |
| --- | --- |
| CC(=O)N[C@H]1CCC[C@@H](N(C)C)[C@@H]1C | 0 |
| CN[C@H]1CC[C@H]2CCNCO[C@@H]2CC1 | 118 |